## Conformers (calculated, isolated molecules, atoms numbered as in the SMILES, hydrogens last, machine-learned potential, ±0.4 kJ/mol)

### C[C@@H]1CCC[C@H](C2CC2)C1

conformer	shape	ΔE (kJ/mol)
1	C5-C6-C7-C8 83°; C1 on C2 equatorial; C7 on C6 equatorial	0.0
2	C5-C6-C7-C8 -76°; C1 on C2 equatorial; C7 on C6 equatorial	7.2
3	C5-C6-C7-C8 -48°; C1 on C2 equatorial; C7 on C6 equatorial	7.2
4	C5-C6-C7-C8 155°	32.4

### CS(=O)(=O)CC(=O)NCOC(F)(F)F

conformer	shape	ΔE (kJ/mol)
1	C1-S2-C5-C6 -54°; S2-C5-C6-O7 129°; C5-C6-N8-C9 172°; C6-N8-C9-O10 -81°; N8-C9-O10-C11 -90°; hydrogen bond N8-H···O4 2.05 Å	0.0
2	C1-S2-C5-C6 -53°; S2-C5-C6-O7 125°; C5-C6-N8-C9 169°; C6-N8-C9-O10 -81°; N8-C9-O10-C11 -178°; hydrogen bond N8-H···O3 2.06 Å	2.2
3	C1-S2-C5-C6 -58°; S2-C5-C6-O7 131°; C5-C6-N8-C9 -173°; C6-N8-C9-O10 90°; N8-C9-O10-C11 -175°; hydrogen bond N8-H···O4 2.08 Å	7.4
4	C1-S2-C5-C6 180°; S2-C5-C6-O7 136°; C5-C6-N8-C9 176°; C6-N8-C9-O10 -86°; N8-C9-O10-C11 176°; hydrogen bond N8-H···O4 2.04 Å	14.0
5	C1-S2-C5-C6 62°; S2-C5-C6-O7 -88°; C5-C6-N8-C9 2°; C6-N8-C9-O10 80°; N8-C9-O10-C11 -167°	14.1

### C=CC[C@@H](O)[C@@H](O)c1ccc(OC)cc1

conformer	shape	ΔE (kJ/mol)
1	C1-C2-C3-C4 124°; C2-C3-C4-O5 172°; C3-C4-O5-H22 174°; C3-C4-C6-O7 -175°; C4-C6-O7-H24 166°; hydrogen bond O5-H···O7 2.19 Å	0.0
2	C1-C2-C3-C4 15°; C2-C3-C4-O5 62°; C3-C4-O5-H22 -41°; C3-C4-C6-O7 -63°; C4-C6-O7-H24 -48°; hydrogen bond O7-H···O5 2.20 Å	0.5
3	C1-C2-C3-C4 122°; C2-C3-C4-O5 63°; C3-C4-O5-H22 176°; C3-C4-C6-O7 -175°; C4-C6-O7-H24 165°	1.9
4	C1-C2-C3-C4 -117°; C2-C3-C4-O5 -60°; C3-C4-O5-H22 179°; C3-C4-C6-O7 61°; C4-C6-O7-H24 177°	2.3
5	C1-C2-C3-C4 120°; C2-C3-C4-O5 64°; C3-C4-O5-H22 -178°; C3-C4-C6-O7 63°; C4-C6-O7-H24 173°	3.5

### CS(=O)(=O)c1cc(F)nc2nc(C(=O)O)ncc12

conformer	shape	ΔE (kJ/mol)
1	C1-S2-C5-C6 107°; N11-C12-C13-O14 -179°; C12-C13-O15-H23 0°; hydrogen bond O15-H···N11 1.99 Å	0.0
2	C1-S2-C5-C6 -105°; N11-C12-C13-O14 1°; C12-C13-O15-H23 0°; hydrogen bond O15-H···N16 1.98 Å	4.7
3	C1-S2-C5-C6 1°; N11-C12-C13-O14 180°; C12-C13-O15-H23 0°; hydrogen bond O15-H···N11 1.99 Å	10.2
4	C1-S2-C5-C6 107°; N11-C12-C13-O14 -177°; C12-C13-O15-H23 180°	10.9

### C=CC/C=C/C=C/C=C/C#N

conformer	shape	ΔE (kJ/mol)
1	C1-C2-C3-C4 117°; C2-C3-C4-C5 117°; C4-C5-C6-C7 -180°; C6-C7-C8-C9 -180°	0.0
2	C1-C2-C3-C4 -116°; C2-C3-C4-C5 10°; C4-C5-C6-C7 180°; C6-C7-C8-C9 180°	0.4
3	C1-C2-C3-C4 120°; C2-C3-C4-C5 -119°; C4-C5-C6-C7 -179°; C6-C7-C8-C9 -179°	1.9
4	C1-C2-C3-C4 116°; C2-C3-C4-C5 117°; C4-C5-C6-C7 27°; C6-C7-C8-C9 180°	12.9
5	C1-C2-C3-C4 -116°; C2-C3-C4-C5 -118°; C4-C5-C6-C7 26°; C6-C7-C8-C9 -180°	13.2

### C=CC/C=C/C=C/C=C\C#N

conformer	shape	ΔE (kJ/mol)
1	C1-C2-C3-C4 -117°; C2-C3-C4-C5 -117°; C4-C5-C6-C7 180°; C6-C7-C8-C9 180°	0.0
2	C1-C2-C3-C4 117°; C2-C3-C4-C5 -10°; C4-C5-C6-C7 -180°; C6-C7-C8-C9 -180°	0.6
3	C1-C2-C3-C4 10°; C2-C3-C4-C5 -117°; C4-C5-C6-C7 -180°; C6-C7-C8-C9 -180°	0.7
4	C1-C2-C3-C4 119°; C2-C3-C4-C5 -119°; C4-C5-C6-C7 -180°; C6-C7-C8-C9 -180°	2.0
5	C1-C2-C3-C4 -118°; C2-C3-C4-C5 11°; C4-C5-C6-C7 27°; C6-C7-C8-C9 180°	13.1